## Computed conformers (gas phase, atoms numbered as in the SMILES, hydrogens last, ±0.4 kJ/mol)

### COC(=O)C/C=C/[C@H]1CO1

conformer: shape, ΔE (kJ/mol)
- 1: C1-O2-C3-O4 -1°; O2-C3-C5-C6 160°; C3-C5-C6-C7 -132°; C6-C7-C8-C9 151°, 0.00
- 2: C1-O2-C3-O4 0°; O2-C3-C5-C6 -178°; C3-C5-C6-C7 -122°; C6-C7-C8-C9 -66°, 2.72
- 3: C1-O2-C3-O4 -2°; O2-C3-C5-C6 -69°; C3-C5-C6-C7 -115°; C6-C7-C8-C9 -71°, 3.47
- 4: C1-O2-C3-O4 -1°; O2-C3-C5-C6 -70°; C3-C5-C6-C7 -111°; C6-C7-C8-C9 -69°, 3.56
- 5: C1-O2-C3-O4 1°; O2-C3-C5-C6 -161°; C3-C5-C6-C7 131°; C6-C7-C8-C9 41°, 7.90

### CCC[C@H](C(=O)O)c1ccc(Cl)cc1

- 1: C1-C2-C3-C4 178°; C2-C3-C4-C5 -66°; C3-C4-C5-O6 -37°; C4-C5-O7-H23 177°; C3-C4-C8-C9 -117°, 0.00
- 2: C1-C2-C3-C4 180°; C2-C3-C4-C5 -177°; C3-C4-C5-O6 -34°; C4-C5-O7-H23 177°; C3-C4-C8-C9 -116°, 0.57
- 3: C1-C2-C3-C4 62°; C2-C3-C4-C5 179°; C3-C4-C5-O6 -34°; C4-C5-O7-H23 177°; C3-C4-C8-C9 61°, 1.64
- 4: C1-C2-C3-C4 -63°; C2-C3-C4-C5 -62°; C3-C4-C5-O6 -39°; C4-C5-O7-H23 177°; C3-C4-C8-C9 -114°, 2.11

### C=Cc1scnc1N(C)C

- 1: C1-C2-C3-S4 16°; N6-C7-N8-C9 -111°, 0.00
- 2: C1-C2-C3-S4 -165°; N6-C7-N8-C9 -114°, 4.82
- 3: C1-C2-C3-S4 -10°; N6-C7-N8-C9 175°, 7.21

### CC(=O)NCC(=S)Cc1ccccc1

- 1: C1-C2-N4-C5 -177°; C2-N4-C5-C6 173°; N4-C5-C6-S7 5°; C5-C6-C8-C9 79°; C6-C8-C9-C10 75°, 0.00
- 2: C1-C2-N4-C5 177°; C2-N4-C5-C6 -100°; N4-C5-C6-S7 -103°; C5-C6-C8-C9 78°; C6-C8-C9-C10 79°, 1.93
- 3: C1-C2-N4-C5 179°; C2-N4-C5-C6 -95°; N4-C5-C6-S7 -133°; C5-C6-C8-C9 -80°; C6-C8-C9-C10 -46°, 2.26
- 4: C1-C2-N4-C5 167°; C2-N4-C5-C6 -108°; N4-C5-C6-S7 2°; C5-C6-C8-C9 80°; C6-C8-C9-C10 71°, 3.10
- 5: C1-C2-N4-C5 165°; C2-N4-C5-C6 -76°; N4-C5-C6-S7 -8°; C5-C6-C8-C9 -63°; C6-C8-C9-C10 148°, 5.10

### C=CN1CCC(C(C)C)CC1

- 1: C1-C2-N3-C4 143°; C5-C6-C7-C8 -56°, 0.00
- 2: C1-C2-N3-C4 8°; C5-C6-C7-C8 -66°, 1.04
- 3: C1-C2-N3-C4 7°; C5-C6-C7-C8 -56°, 1.06
- 4: C1-C2-N3-C4 153°; C5-C6-C7-C8 178°, 18.62
- 5: C1-C2-N3-C4 157°; C5-C6-C7-C8 -68°, 22.31

### Clc1cc2ccccc2nc1CCc1ccc2c(n1)[C@H]1CS[C@H]1C2

- 1: N10-C11-C12-C13 95°; C11-C12-C13-C14 -51°; C12-C13-C14-C15 -91°, 0.00
- 2: N10-C11-C12-C13 -17°; C11-C12-C13-C14 -56°; C12-C13-C14-C15 156°, 0.41
- 3: N10-C11-C12-C13 9°; C11-C12-C13-C14 69°; C12-C13-C14-C15 -124°, 3.00
- 4: N10-C11-C12-C13 -81°; C11-C12-C13-C14 -63°; C12-C13-C14-C15 -96°, 3.19
- 5: N10-C11-C12-C13 -94°; C11-C12-C13-C14 -177°; C12-C13-C14-C15 -105°, 5.92